Conformers (computed, gas phase, atoms numbered as in the SMILES, hydrogens last, ±0.1 kcal/mol):

**N[C@H]1C(=O)N[C@H]1O**

conformer	shape	relative energy (kcal/mol)
1	H8-N1-C2-C3 155°; N5-C6-O7-H13 87°; hydrogen bond O7-H···N1 2.04 Å	0.00
2	H8-N1-C2-C3 67°; N5-C6-O7-H13 -97°	5.07

**C=Cc1cccc(NCC)c1**

conformer	shape	relative energy (kcal/mol)
1	C1-C2-C3-C4 -179°; C6-C7-N8-C9 164°; C7-N8-C9-C10 -172°	0.00
2	C1-C2-C3-C4 -1°; C6-C7-N8-C9 -17°; C7-N8-C9-C10 -173°	0.13
3	C1-C2-C3-C4 -2°; C6-C7-N8-C9 -163°; C7-N8-C9-C10 172°	0.21
4	C1-C2-C3-C4 171°; C6-C7-N8-C9 -19°; C7-N8-C9-C10 -172°	0.26
5	C1-C2-C3-C4 -6°; C6-C7-N8-C9 24°; C7-N8-C9-C10 65°	0.65